Calculated vibrations (isolated molecules, harmonic):

**C=Cc1ccc([C@@](CF)(OCc2nnc[nH]2)[C@@H](CC)CN)cc1, C17H23FN4O**

Harmonic vibrations (cm^-1): 25, 27, 37, 47, 59, 69, 77, 105, 115, 134, 142, 167, 168, 180, 193, 214, 232, 251, 260, 291, 308, 311, 336, 345, 349, 386, 415, 431, 475, 483, 497, 538, 551, 629, 645, 647, 664, 687, 699, 707, 773, 788, 793, 810, 845, 848, 856, 862, 878, 912, 928, 964, 968, 970, 980, 994, 1001, 1017, 1022, 1032, 1035, 1036, 1047, 1061, 1070, 1076, 1088, 1096, 1119, 1128, 1145, 1148, 1188, 1210, 1216, 1233, 1238, 1253, 1281, 1295, 1302, 1316, 1328, 1340, 1348, 1353, 1359, 1376, 1396, 1415, 1417, 1421, 1432, 1439, 1450, 1464, 1495, 1500, 1502, 1507, 1514, 1532, 1534, 1552, 1585, 1609, 1658, 1659, 1682, 3004, 3020, 3036, 3041, 3068, 3075, 3091, 3099, 3116, 3123, 3126, 3152, 3161, 3173, 3179, 3189, 3202, 3209, 3248, 3275, 3496, 3580, 3640
Zero-point energy: 1016 kJ/mol
Entropy at 298.15 K (vibrations below 60 cm^-1 counted as 60): 661.5 J/(mol K)
Rotational constants (GHz): 0.312, 0.173, 0.141

**CSCCc1cccc(CN)c1, C10H15NS**

Harmonic vibrations (cm^-1): 34, 41, 62, 87, 139, 143, 185, 212, 242, 278, 315, 328, 382, 405, 465, 509, 566, 646, 676, 717, 732, 744, 801, 843, 877, 899, 920, 923, 947, 958, 978, 993, 1004, 1018, 1039, 1095, 1104, 1150, 1167, 1182, 1194, 1226, 1274, 1307, 1339, 1345, 1359, 1366, 1374, 1393, 1460, 1474, 1479, 1490, 1492, 1498, 1526, 1636, 1655, 1666, 3032, 3042, 3047, 3052, 3089, 3100, 3107, 3132, 3144, 3161, 3164, 3169, 3195, 3484, 3568
Zero-point energy: 609 kJ/mol
Entropy at 298.15 K (vibrations below 60 cm^-1 counted as 60): 474.3 J/(mol K)
Rotational constants (GHz): 1.093, 0.596, 0.474

**C=C[C@@H](Cl)NC(=O)c1ccccc1, C10H10ClNO**

Harmonic vibrations (cm^-1): 26, 38, 62, 95, 107, 163, 213, 255, 341, 360, 377, 409, 436, 484, 524, 542, 625, 648, 677, 701, 720, 758, 810, 862, 877, 945, 952, 993, 996, 1014, 1017, 1020, 1036, 1052, 1102, 1135, 1176, 1201, 1209, 1261, 1279, 1322, 1329, 1355, 1371, 1453, 1481, 1522, 1547, 1631, 1652, 1690, 1751, 3137, 3159, 3176, 3188, 3193, 3199, 3208, 3215, 3252, 3643
Zero-point energy: 472 kJ/mol
Entropy at 298.15 K (vibrations below 60 cm^-1 counted as 60): 464.0 J/(mol K)
Rotational constants (GHz): 1.406, 0.341, 0.336